# Calculated electron affinities of radicals (isolated molecules, 298.15 K, from a machine-learned potential, ±1.9 kJ/mol)

radical	anion	electron affinity (kJ/mol)
O=CCOC(=O)[CH]O	O=CCOC(=O)[CH-]O	159.6
O=C([CH]S)OCS	O=C([CH-]S)OCS	190.3
O=C([CH]S)OCF	O=C([CH-]S)OCF	196.7
O=CCOC(=O)[CH]F	O=CCOC(=O)[CH-]F	202.3
O=C[CH]OC(=O)CF	O=C[CH-]OC(=O)CF	205.2
O=C([CH]S)OCCl	O=C([CH-]S)OCCl	212.1
O=C([CH]S)OCBr	O=C([CH-]S)OCBr	212.7
O=C(O)[CH]OC(=O)CF	O=C(O)[CH-]OC(=O)CF	215.2
O=C([CH]S)OC[N+](=O)[O-]	O=C([CH-]S)OC[N+](=O)[O-]	222.9
O=C[CH]OC(=O)CO	O=C[CH-]OC(=O)CO	229.3
O=C(C[S])OCS	O=C(C[S-])OCS	247.1
O=C(CS)OC[S]	O=C(CS)OC[S-]	252.6
O=C(C[S])OCF	O=C(C[S-])OCF	256.6
O=C(O)COC(=O)[CH]F	O=C(O)COC(=O)[CH-]F	259.9
O=C(C[S])OCCl	O=C(C[S-])OCCl	262.2
[O]CC(=O)OCC=O	O=CCOC(=O)C[O-]	263.7
O=C(C[S])OCBr	O=C(C[S-])OCBr	265.5
O=C(C[S])OC[N+](=O)[O-]	O=C(C[S-])OC[N+](=O)[O-]	271.1
O=C(O)CC(=O)OC[S]	O=C(O)CC(=O)OC[S-]	285.0
O=C[CH]C(=O)OCF	O=C[CH-]C(=O)OCF	308.4
O=C[CH]C(=O)OCO	O=C[CH-]C(=O)OCO	317.6
O=C(O)[CH]C(=O)OCS	O=C(O)[CH-]C(=O)OCS	323.6
[O]C(=O)CC(=O)OCS	O=C([O-])CC(=O)OCS	382.3
[O]C(=O)COC(=O)CF	O=C([O-])COC(=O)CF	392.1